Enthalpies of isomers (computed, isolated molecules, 298.15 K)

C16H24O2S (±1.2 kJ/mol):

| isomer | enthalpy above the lowest of these (kJ/mol) |
| --- | --- |
| CC(C)(C)[C@H]1CCCC[C@H]1S(=O)(=O)c1ccccc1 | 4 |
| CC(C)(C)[C@H]1CCCC[C@@H]1S(=O)(=O)c1ccccc1 | 0 |

C14H20N2O2S (±1.2 kJ/mol):

| isomer | enthalpy above the lowest of these (kJ/mol) |
| --- | --- |
| CCOc1csc(C(=O)C[C@H]2C[C@@H]2NC2CCC2)n1 | 1 |
| CCOc1csc(C(=O)C[C@H]2C[C@H]2NC2CCC2)n1 | 0 |

C9H14F2O2 (±2 kJ/mol):

| isomer | enthalpy above the lowest of these (kJ/mol) |
| --- | --- |
| CC(C)(C)/C(O)=C/C(=O)CC(F)F | 35 |
| CC(C)(C)[C@H]1C(=O)OC[C@@H]1C(F)F | 9 |
| COC(=O)[C@@H]1CC[C@@H](C(F)F)CC1 | 0 |
| C=C[C@H](OC(=O)CC(C)C)C(F)F | 83 |

C11H16O2 (±1 kJ/mol):

| isomer | enthalpy above the lowest of these (kJ/mol) |
| --- | --- |
| C=CC[C@H]1CC[C@H](CC(C)=O)C1=O | 0 |
| C=CC[C@H]1CC[C@@H](CC(C)=O)C1=O | 2 |

C9H15O2P (±0.9 kJ/mol):

| isomer | enthalpy above the lowest of these (kJ/mol) |
| --- | --- |
| C=CC[C@H](O)/C=C/C(=O)P(C)C | 0 |
| C=CC[C@H](O)/C=C\C(=O)P(C)C | 3 |

C5H9NO2 (±0.8 kJ/mol):

| isomer | enthalpy above the lowest of these (kJ/mol) |
| --- | --- |
| COC(=O)[C@H]1N[C@H]1C | 7 |
| COC(=O)[C@H]1N[C@@H]1C | 0 |

C6H6 (±1.2 kJ/mol):

| isomer | enthalpy above the lowest of these (kJ/mol) |
| --- | --- |
| C#CCC#CC | 44 |
| C#CC=C=CC | 37 |
| C#CC#CCC | 23 |
| CC#CC#CC | 0 |
| C#CCCC#C | 48 |
| C=C=CC#CC | 25 |

C11H14O2 (±2 kJ/mol):

| isomer | enthalpy above the lowest of these (kJ/mol) |
| --- | --- |
| OCCCc1cccc([C@H]2CO2)c1 | 216 |
| C#CC/C=C/CO[C@H](C=C)C(C)=O | 433 |
| CC(C)(C)c1cccc(C(=O)O)c1 | 0 |